## Proton affinities of CON=CC1CCCC1 (computed, gas phase, 298.15 K, from a machine-learned potential, ±0.5 kcal/mol)

ion formed        atom  proton affinity (kcal/mol)
CO[NH+]=CC1CCCC1  N     212.2
C[OH+]N=CC1CCCC1  O     192.1